**Isomers, computed (isolated molecules, 298.15 K)**

C8H8F3N3O5 (±0.3 kcal/mol)

{"isomer": "NC(=O)N[C@H](O)/C(=N/O)c1coc(OC(F)(F)F)c1", "delta_h_relative_to_the_lowest_isomer_listed_kcal_per_mol": 0.0}
{"isomer": "NC(=O)N[C@H](O)/C(=N\\O)c1coc(OC(F)(F)F)c1", "delta_h_relative_to_the_lowest_isomer_listed_kcal_per_mol": 2.1}

C8H15NO2S (±0.2 kcal/mol)

{"isomer": "CS(=O)(=O)[C@H]1CCC[C@H]2N[C@H]2C1", "delta_h_relative_to_the_lowest_isomer_listed_kcal_per_mol": 0.0}
{"isomer": "CS(=O)(=O)[C@H]1CCC[C@@H]2N[C@@H]2C1", "delta_h_relative_to_the_lowest_isomer_listed_kcal_per_mol": 0.1}
{"isomer": "CS(=O)(=O)[C@H]1CCC[C@H]2N[C@@H]2C1", "delta_h_relative_to_the_lowest_isomer_listed_kcal_per_mol": 14.7}
{"isomer": "CS(=O)(=O)[C@H]1CCC[C@@H]2N[C@H]2C1", "delta_h_relative_to_the_lowest_isomer_listed_kcal_per_mol": 15.9}

C11H21NO (±0.2 kcal/mol)

{"isomer": "C=C[C@H](CCO)C[C@H](C=C)N(C)C", "delta_h_relative_to_the_lowest_isomer_listed_kcal_per_mol": 0.0}
{"isomer": "C=C[C@H](CCO)C[C@@H](C=C)N(C)C", "delta_h_relative_to_the_lowest_isomer_listed_kcal_per_mol": 2.2}

C10H10F3NO7S (±0.3 kcal/mol)

{"isomer": "CC(=O)[C@H](O[C@H]1CS[C@H]1C(F)(F)F)C(=O)[C@H](C(=O)O)[N+](=O)[O-]", "delta_h_relative_to_the_lowest_isomer_listed_kcal_per_mol": 0.0}
{"isomer": "CC(=O)[C@H](O[C@H]1CS[C@@H]1C(F)(F)F)C(=O)[C@@H](C(=O)O)[N+](=O)[O-]", "delta_h_relative_to_the_lowest_isomer_listed_kcal_per_mol": 0.0}
{"isomer": "CC(=O)[C@H](O[C@@H]1CS[C@H]1C(F)(F)F)C(=O)[C@H](C(=O)O)[N+](=O)[O-]", "delta_h_relative_to_the_lowest_isomer_listed_kcal_per_mol": 0.0}
{"isomer": "CC(=O)[C@H](O[C@H]1CS[C@H]1C(F)(F)F)C(=O)[C@@H](C(=O)O)[N+](=O)[O-]", "delta_h_relative_to_the_lowest_isomer_listed_kcal_per_mol": 0.8}

C6H7F2NO (±0.2 kcal/mol)

{"isomer": "CC(=O)/N=C/C=C/C(F)F", "delta_h_relative_to_the_lowest_isomer_listed_kcal_per_mol": 0.0}
{"isomer": "CC(=O)/N=C\\C=C\\C(F)F", "delta_h_relative_to_the_lowest_isomer_listed_kcal_per_mol": 1.5}
{"isomer": "CC(=O)/N=C/C=C\\C(F)F", "delta_h_relative_to_the_lowest_isomer_listed_kcal_per_mol": 2.0}
{"isomer": "CC(=O)/N=C\\C=C/C(F)F", "delta_h_relative_to_the_lowest_isomer_listed_kcal_per_mol": 4.2}

C6H7NO3S (±0.5 kcal/mol)

{"isomer": "O=S(=O)(O)Cc1ccncc1", "delta_h_relative_to_the_lowest_isomer_listed_kcal_per_mol": 0.0}
{"isomer": "N#CCCC(=S)OCC(=O)O", "delta_h_relative_to_the_lowest_isomer_listed_kcal_per_mol": 2.3}
{"isomer": "O=[N+]([O-])CSCc1ccco1", "delta_h_relative_to_the_lowest_isomer_listed_kcal_per_mol": 76.7}
{"isomer": "C[C@H](O[N+](=O)[O-])c1cccs1", "delta_h_relative_to_the_lowest_isomer_listed_kcal_per_mol": 88.8}
{"isomer": "CC#CCC(=S)OC[N+](=O)[O-]", "delta_h_relative_to_the_lowest_isomer_listed_kcal_per_mol": 110.5}
{"isomer": "C#CCCOC(=S)C[N+](=O)[O-]", "delta_h_relative_to_the_lowest_isomer_listed_kcal_per_mol": 113.6}

C8H10N2S (±0.2 kcal/mol)

{"isomer": "c1nsc2c1C[C@H]1CCN[C@@H]21", "delta_h_relative_to_the_lowest_isomer_listed_kcal_per_mol": 0.0}
{"isomer": "c1nsc2c1C[C@H]1CCN[C@H]21", "delta_h_relative_to_the_lowest_isomer_listed_kcal_per_mol": 13.3}

C5H6Cl2O2 (±0.19 kcal/mol)

{"isomer": "O=C1OC[C@H](CCl)[C@H]1Cl", "delta_h_relative_to_the_lowest_isomer_listed_kcal_per_mol": 0.0}
{"isomer": "O=C1OC[C@H](CCl)[C@@H]1Cl", "delta_h_relative_to_the_lowest_isomer_listed_kcal_per_mol": 0.5}